**Geometry and vibrations of O=C1CCCN1c1ccccc1, C10H11NO, computed (gas phase, Å, at the energy minimum)**

23
O=C1CCCN1c1ccccc1 C10H11NO
C -0.1893 2.8717 -0.9638
H 0.2520 -3.6249 1.2613
H 0.5554 -2.3966 2.4875
O -1.6985 -1.8167 0.8499
C 0.5393 -2.5888 1.4128
N 0.1786 -0.6086 0.2247
C -0.4107 0.5555 -0.3052
C -0.4970 -1.6632 0.8060
H 2.1496 -0.3694 -0.4578
C 0.3623 1.7132 -0.4299
C -2.2809 1.7421 -1.2531
C -1.7452 0.5751 -0.7257
C 1.8424 -2.1757 0.7438
C -1.5137 2.8952 -1.3776
H 2.7223 -2.3354 1.3609
H 1.9263 -0.0609 1.2698
H -2.3476 -0.3109 -0.6262
H -3.3134 1.7445 -1.5728
H 0.4253 3.7566 -1.0506
H -1.9414 3.7962 -1.7926
H 1.3924 1.7216 -0.1078
C 1.6192 -0.6971 0.4344
H 1.9726 -2.7236 -0.1883

Frequencies (harmonic, cm-1): 47, 84, 146, 185, 217, 282, 332, 376, 415, 507, 550, 560, 624, 644, 673, 704, 737, 770, 844, 859, 914, 923, 949, 964, 984, 1004, 1016, 1039, 1056, 1099, 1107, 1148, 1175, 1193, 1209, 1232, 1263, 1268, 1318, 1326, 1342, 1359, 1371, 1430, 1477, 1494, 1507, 1537, 1540, 1632, 1652, 1772, 3017, 3057, 3072, 3097, 3130, 3142, 3184, 3193, 3208, 3216, 3256
Zero-point energy: 505 kJ/mol
Entropy at 298.15 K (vibrations below 60 cm^-1 counted as 60): 406.3 J/(mol K)
Rotational constants (GHz): 2.211, 0.646, 0.513